Molecules relaxed and distorted, calculated positions (Å). Atoms in the order of the SMILES, hydrogens last

**CO[C@@H]1CC[C@@H](c2ccc([N+](=O)[O-])cc2)CC1**

Relaxed:
atom x y z
C1 2.000 -3.037 3.550
O2 0.770 -2.376 3.363
C3 0.784 -1.452 2.290
C4 -0.418 -0.544 2.467
C5 -0.515 0.477 1.340
C6 -0.570 -0.211 -0.027
C7 -0.699 0.780 -1.154
C8 0.295 1.735 -1.391
C9 0.180 2.647 -2.429
C10 -0.947 2.595 -3.235
N11 -1.078 3.554 -4.336
O12 -0.179 4.368 -4.491
O13 -2.078 3.480 -5.036
C14 -1.953 1.665 -3.034
C15 -1.817 0.761 -1.988
C16 0.651 -1.120 -0.199
C17 0.740 -2.142 0.932
H18 2.267 -3.665 2.697
H19 1.888 -3.670 4.427
H20 2.807 -2.321 3.728
H21 1.702 -0.847 2.352
H22 -0.352 -0.049 3.436
H23 -1.314 -1.171 2.484
H24 -1.396 1.107 1.475
H25 0.354 1.141 1.370
H26 -1.462 -0.847 -0.043
H27 1.170 1.769 -0.758
H28 0.940 3.388 -2.622
H29 -2.814 1.658 -3.684
H30 -2.594 0.028 -1.818
H31 0.604 -1.625 -1.165
H32 1.555 -0.505 -0.208
H33 -0.137 -2.795 0.915
H34 1.618 -2.772 0.790

669 meV higher:
atom x y z
C1 2.010 -3.061 3.556
O2 0.765 -2.324 3.355
C3 0.780 -1.432 2.276
C4 -0.460 -0.558 2.457
C5 -0.491 0.494 1.286
C6 -0.568 -0.216 -0.026
C7 -0.725 0.788 -1.174
C8 0.311 1.744 -1.389
C9 0.172 2.691 -2.479
C10 -0.960 2.621 -3.226
N11 -1.087 3.558 -4.328
O12 -0.157 4.389 -4.481
O13 -2.084 3.490 -5.024
C14 -1.986 1.664 -3.048
C15 -1.809 0.777 -2.022
C16 0.635 -1.121 -0.196
C17 0.762 -2.176 0.928
H18 2.288 -3.647 2.702
H19 1.885 -3.694 4.437
H20 2.812 -2.311 3.740
H21 1.687 -0.825 2.335
H22 -0.332 -0.059 3.418
H23 -1.316 -1.172 2.487
H24 -1.422 1.123 1.487
H25 0.372 1.157 1.369
H26 -1.494 -0.875 -0.047
H27 1.162 1.777 -0.765
H28 0.916 3.385 -2.616
H29 -2.856 1.673 -3.676
H30 -2.616 0.021 -1.813
H31 0.619 -1.624 -1.172
H32 1.531 -0.500 -0.194
H33 -0.138 -2.770 0.918
H34 1.619 -2.763 0.760

**COCN(C)/C=C\[C@H]1CO1**

Relaxed:
atom x y z
C1 2.807 0.639 0.676
O2 2.164 1.881 0.475
C3 0.874 1.920 1.044
N4 -0.077 1.047 0.426
C5 -0.448 1.363 -0.937
C6 -0.337 -0.176 0.993
C7 -0.916 -1.280 0.481
C8 -1.340 -1.524 -0.911
C9 -2.210 -2.650 -1.241
O10 -2.740 -1.326 -1.233
H11 2.874 0.403 1.743
H12 2.282 -0.174 0.171
H13 3.808 0.731 0.267
H14 0.550 2.952 0.922
H15 0.923 1.667 2.107
H16 0.259 0.966 -1.669
H17 -0.468 2.446 -1.044
H18 -1.441 0.972 -1.147
H19 -0.054 -0.209 2.039
H20 -1.109 -2.072 1.191
H21 -0.688 -1.172 -1.700
H22 -2.562 -3.285 -0.436
H23 -2.147 -3.115 -2.217

4327 meV higher:
atom x y z
C1 2.737 0.663 0.693
O2 2.116 1.910 0.443
C3 0.864 1.942 1.058
N4 -0.087 1.026 0.335
C5 -0.437 1.432 -0.828
C6 -0.392 -0.279 1.057
C7 -0.882 -1.266 0.490
C8 -1.398 -1.547 -0.921
C9 -2.268 -2.624 -1.275
O10 -2.856 -1.405 -1.239
H11 2.956 0.445 1.627
H12 2.343 -0.096 0.160
H13 3.828 0.697 0.265
H14 0.458 3.044 0.951
H15 0.882 1.655 2.150
H16 0.161 0.928 -1.744
H17 -0.414 2.419 -1.180
H18 -1.544 1.079 -1.107
H19 -0.138 -0.231 1.923
H20 -1.045 -2.191 1.275
H21 -0.713 -1.265 -1.794
H22 -2.513 -3.153 -0.467
H23 -2.118 -3.133 -2.209

**CN(C)COCOCc1ccc(C(F)(F)F)cc1**

7409 meV higher:
atom x y z
C1 1.737 -3.432 0.652
N2 2.830 -2.754 0.185
C3 3.149 -2.775 -1.374
C4 2.726 -1.346 0.493
O5 1.849 -0.490 -0.096
C6 1.604 0.629 0.078
O7 1.301 0.901 1.593
C8 -0.074 0.386 1.613
C9 -1.042 1.021 0.934
C10 -1.710 0.365 0.011
C11 -2.743 0.833 -0.749
C12 -3.123 2.349 -0.675
C13 -4.197 2.810 -1.387
F14 -4.174 2.516 -2.630
F15 -4.124 4.111 -1.455
F16 -5.435 2.510 -0.866
C17 -2.400 2.968 0.344
C18 -1.347 2.435 1.049
H19 1.320 -3.208 1.678
H20 0.791 -3.055 -0.007
H21 1.840 -4.492 0.377
H22 2.246 -2.509 -1.955
H23 3.260 -3.847 -1.488
H24 4.047 -2.376 -1.503
H25 3.783 -0.912 0.165
H26 2.597 -1.274 1.518
H27 2.715 1.254 0.103
H28 0.969 1.305 -0.701
H29 -0.009 -0.684 1.604
H30 -0.098 0.500 2.740
H31 -1.569 -0.717 -0.246
H32 -3.342 0.304 -1.370
H33 -2.555 4.067 0.471
H34 -0.797 3.013 1.645

Relaxed:
atom x y z
C1 1.630 -3.414 0.507
N2 2.821 -2.695 0.092
C3 3.094 -2.888 -1.323
C4 2.801 -1.329 0.474
O5 1.762 -0.614 -0.216
C6 1.709 0.733 0.130
O7 1.292 0.946 1.457
C8 0.006 0.402 1.732
C9 -1.084 1.036 0.908
C10 -1.802 0.285 -0.019
C11 -2.799 0.874 -0.787
C12 -3.072 2.228 -0.633
C13 -4.171 2.846 -1.446
F14 -4.140 2.428 -2.718
F15 -4.099 4.179 -1.463
F16 -5.381 2.524 -0.966
C17 -2.358 2.992 0.285
C18 -1.367 2.393 1.050
H19 1.475 -3.273 1.576
H20 0.729 -3.085 -0.025
H21 1.770 -4.477 0.320
H22 2.276 -2.540 -1.962
H23 3.258 -3.948 -1.511
H24 4.000 -2.347 -1.594
H25 3.759 -0.863 0.225
H26 2.631 -1.257 1.549
H27 2.694 1.201 0.070
H28 1.019 1.197 -0.576
H29 0.009 -0.678 1.570
H30 -0.159 0.596 2.790
H31 -1.571 -0.764 -0.147
H32 -3.353 0.290 -1.508
H33 -2.576 4.044 0.397
H34 -0.801 2.982 1.758